Enthalpies of isomers, computed (gas phase, 298.15 K):

C6H9FNO2P (±2 kJ/mol)

isomer	ΔH relative to the lowest isomer listed (kJ/mol)
CP(C)[C@H]1C(=O)NC(=O)[C@@H]1F	0.0
Cc1c(OP(C)C)noc1F	191.5
C[P@](CF)[C@@H]1OC[C@H](C#N)O1	228.8

C7H12ClNO2 (±0.9 kJ/mol)

isomer	ΔH relative to the lowest isomer listed (kJ/mol)
O=[N+]([O-])[C@@H]1CC[C@@H](CCl)CC1	0.0
O=[N+]([O-])[C@@H]1CC[C@H](CCl)CC1	6.0